Computed enthalpies of isomers (isolated molecules, 298.15 K)

C4H7O6P (±0.009 eV)

{"isomer": "CC(=O)O/C=C\\OP(=O)(O)O", "delta_h_relative_to_the_lowest_isomer_listed_ev": 0.000}
{"isomer": "CC(=O)O/C=C/OP(=O)(O)O", "delta_h_relative_to_the_lowest_isomer_listed_ev": 0.175}

C11H12O3 (±0.01 eV)

{"isomer": "CC(=O)O/C=C/[C@H](O)c1ccccc1", "delta_h_relative_to_the_lowest_isomer_listed_ev": 0.000}
{"isomer": "CC(=O)O/C=C\\[C@H](O)c1ccccc1", "delta_h_relative_to_the_lowest_isomer_listed_ev": 0.016}

C14H21NO5 (±0.013 eV)

{"isomer": "COC(=O)[C@]1(C(=O)O)CCC[C@@H]2CCC[C@H](C(N)=O)[C@H]21", "delta_h_relative_to_the_lowest_isomer_listed_ev": 0.000}
{"isomer": "COC(=O)[C@]1(C(=O)O)CCC[C@H]2CCC[C@@H](C(N)=O)[C@H]21", "delta_h_relative_to_the_lowest_isomer_listed_ev": 0.340}
{"isomer": "COC(=O)[C@]1(C(=O)O)CCC[C@@H]2CCC[C@H](C(N)=O)[C@@H]21", "delta_h_relative_to_the_lowest_isomer_listed_ev": 0.357}
{"isomer": "COC(=O)[C@]1(C(=O)O)CCC[C@H]2CCC[C@H](C(N)=O)[C@@H]21", "delta_h_relative_to_the_lowest_isomer_listed_ev": 0.376}

C12H13FO2 (±0.011 eV)

{"isomer": "C=C(F)CO/C=C\\c1ccc(OC)cc1", "delta_h_relative_to_the_lowest_isomer_listed_ev": 0.000}
{"isomer": "C=C(F)CO/C=C/c1ccc(OC)cc1", "delta_h_relative_to_the_lowest_isomer_listed_ev": 0.019}

C11H12O3S (±0.03 eV)

{"isomer": "CC(=O)OCOC(=S)Cc1ccccc1", "delta_h_relative_to_the_lowest_isomer_listed_ev": 0.000}
{"isomer": "CC(=O)CC(=O)CCC(=O)c1cccs1", "delta_h_relative_to_the_lowest_isomer_listed_ev": 0.132}
{"isomer": "C[S@](=O)C(=O)CC(=O)Cc1ccccc1", "delta_h_relative_to_the_lowest_isomer_listed_ev": 0.883}
{"isomer": "C=C(CO/C=C\\c1cccs1)OC(C)=O", "delta_h_relative_to_the_lowest_isomer_listed_ev": 1.371}
{"isomer": "CS(=O)(=O)/C=C/C=C/C=C/c1ccco1", "delta_h_relative_to_the_lowest_isomer_listed_ev": 2.152}

C11H16ClN7O (±0.013 eV)

{"isomer": "O=C(/N=N/[C@H]1NCN[C@@H]2CCNC[C@H]21)c1cn[nH]c1Cl", "delta_h_relative_to_the_lowest_isomer_listed_ev": 0.000}
{"isomer": "O=C(/N=N\\[C@H]1NCN[C@H]2CCNC[C@H]12)c1cn[nH]c1Cl", "delta_h_relative_to_the_lowest_isomer_listed_ev": 0.020}
{"isomer": "O=C(/N=N/[C@H]1NCN[C@@H]2CCNC[C@@H]21)c1cn[nH]c1Cl", "delta_h_relative_to_the_lowest_isomer_listed_ev": 0.028}
{"isomer": "O=C(/N=N/[C@H]1NCN[C@H]2CCNC[C@@H]12)c1cn[nH]c1Cl", "delta_h_relative_to_the_lowest_isomer_listed_ev": 0.127}

C9H10F3N3 (±0.03 eV)

{"isomer": "FC(F)(F)[C@H]1CNCCc2ncncc21", "delta_h_relative_to_the_lowest_isomer_listed_ev": 0.000}
{"isomer": "C=Cc1nc(N(C)C)cc(C(F)(F)F)n1", "delta_h_relative_to_the_lowest_isomer_listed_ev": 0.386}
{"isomer": "NCc1nc(C2CC2)cc(C(F)(F)F)n1", "delta_h_relative_to_the_lowest_isomer_listed_ev": 0.592}

C8H12N2O3 (±0.01 eV)

{"isomer": "CC(=O)NC/C=C/C(=O)CC(N)=O", "delta_h_relative_to_the_lowest_isomer_listed_ev": 0.000}
{"isomer": "CC(=O)NC/C=C\\C(=O)CC(N)=O", "delta_h_relative_to_the_lowest_isomer_listed_ev": 0.018}